Geometry (calculated, isolated molecules, Å, at the energy minimum)

**CCO/C(=C/[C@H](C)c1nnn[nH]1)[C@@H]1CC[C@H](C=O)C1, C13H20N4O2**

Rotational constants (GHz): 0.384, 0.354, 0.218

39
CCO/C(=C/[C@H](C)c1nnn[nH]1)[C@@H]1CC[C@H](C=O)C1
C 0.43 2.28 3.52
C -0.76 1.40 3.23
O -0.39 0.16 2.64
C -0.13 0.12 1.30
C -0.21 1.18 0.48
C 0.05 1.19 -1.00
C 1.16 2.18 -1.35
C -1.21 1.54 -1.73
N -1.91 2.64 -1.62
N -2.96 2.50 -2.48
N -2.91 1.37 -3.09
N -1.81 0.75 -2.63
C 0.22 -1.30 0.91
C 1.61 -1.53 0.32
C 1.51 -2.95 -0.23
C 0.09 -2.99 -0.86
C 0.21 -2.69 -2.33
O -0.30 -1.76 -2.91
C -0.75 -1.98 -0.07
H 0.96 2.55 2.60
H 0.10 3.20 4.00
H 1.13 1.77 4.18
H -1.50 1.90 2.60
H -1.25 1.11 4.16
H -0.49 2.15 0.88
H 0.34 0.20 -1.34
H 1.34 2.20 -2.43
H 2.08 1.92 -0.84
H 0.86 3.19 -1.05
H -1.53 -0.17 -2.95
H 0.19 -1.86 1.85
H 1.82 -0.83 -0.49
H 2.40 -1.42 1.06
H 2.29 -3.21 -0.93
H 1.55 -3.67 0.60
H -0.31 -4.01 -0.81
H 0.84 -3.40 -2.90
H -1.20 -1.26 -0.75
H -1.57 -2.46 0.46

**CCO/C(=C\[C@H](C)c1nnn[nH]1)[C@H]1CC[C@@H](C=O)C1, C13H20N4O2**

Rotational constants (GHz): 0.675, 0.211, 0.204

39
CCO/C(=C\[C@H](C)c1nnn[nH]1)[C@H]1CC[C@@H](C=O)C1
C -2.16 2.03 -1.16
C -0.88 1.25 -1.31
O -0.73 0.42 -0.14
C 0.55 -0.03 0.15
C 1.35 0.73 0.90
C 0.99 2.09 1.43
C 2.23 2.87 1.86
C 0.03 1.96 2.58
N 0.17 2.41 3.81
N -0.96 2.04 4.47
N -1.76 1.40 3.70
N -1.16 1.34 2.50
C 0.87 -1.42 -0.30
C -0.18 -2.45 0.14
C 0.05 -3.62 -0.82
C 0.25 -2.91 -2.17
C -1.10 -2.65 -2.79
O -1.54 -1.57 -3.08
C 1.01 -1.62 -1.83
H -2.33 2.64 -2.04
H -3.00 1.35 -1.05
H -2.12 2.68 -0.28
H -0.92 0.62 -2.20
H -0.01 1.91 -1.38
H 2.32 0.33 1.17
H 0.47 2.65 0.65
H 2.76 2.35 2.65
H 1.96 3.86 2.23
H 2.90 2.98 1.01
H -1.55 0.87 1.70
H 1.82 -1.69 0.17
H -0.08 -2.73 1.19
H -1.18 -2.03 -0.01
H 0.95 -4.16 -0.55
H -0.78 -4.33 -0.84
H 0.79 -3.55 -2.87
H -1.70 -3.56 -2.97
H 2.06 -1.70 -2.11
H 0.59 -0.79 -2.39

**CCOCN(C)[C@H]1CC[C@H]2CC[C@H]3NCN(C)[C@H]3C[C@]2(C(F)F)N1, C17H32F2N4O**

Rotational constants (GHz): 0.554, 0.120, 0.111

56
CCOCN(C)[C@H]1CC[C@H]2CC[C@H]3NCN(C)[C@H]3C[C@]2(C(F)F)N1
C -0.96 -5.34 3.88
C -1.97 -4.73 2.94
O -1.27 -3.99 1.96
C -2.17 -3.34 1.06
N -1.48 -2.66 0.02
C -0.78 -3.54 -0.90
C -0.74 -1.48 0.44
C 0.67 -1.72 0.97
C 1.30 -0.39 1.41
C 0.57 0.84 0.85
C 1.34 2.11 1.22
C 0.61 3.43 1.00
C 0.58 3.97 -0.41
N 1.92 4.23 -0.95
C 1.69 4.26 -2.38
N 0.76 3.16 -2.63
C 0.13 3.20 -3.93
C -0.17 3.16 -1.51
C -0.70 1.76 -1.18
C 0.18 0.62 -0.62
C 1.39 0.27 -1.50
F 2.43 1.15 -1.37
F 1.04 0.25 -2.81
N -0.67 -0.59 -0.71
H -0.29 -5.99 3.33
H -0.37 -4.57 4.37
H -1.46 -5.93 4.65
H -2.65 -4.07 3.49
H -2.58 -5.50 2.46
H -2.78 -2.62 1.62
H -2.82 -4.10 0.61
H -0.36 -2.95 -1.71
H 0.02 -4.12 -0.42
H -1.50 -4.24 -1.33
H -1.34 -1.06 1.26
H 1.26 -2.18 0.17
H 0.62 -2.43 1.79
H 2.35 -0.35 1.11
H 1.29 -0.31 2.50
H -0.39 0.92 1.37
H 1.56 2.02 2.29
H 2.32 2.11 0.73
H -0.42 3.33 1.36
H 1.08 4.19 1.62
H 0.09 4.95 -0.36
H 2.49 3.41 -0.77
H 1.25 5.23 -2.65
H 2.61 4.12 -2.94
H -0.50 4.10 -4.06
H -0.49 2.32 -4.07
H 0.89 3.20 -4.70
H -1.07 3.73 -1.77
H -1.52 1.87 -0.47
H -1.15 1.38 -2.10
H 1.77 -0.71 -1.24
H -1.60 -0.37 -1.02

**CCOCN(C)[C@H]1CC[C@H]2CC[C@H]3NCN(C)[C@H]3C[C@@]2(C(F)F)N1, C17H32F2N4O**

Rotational constants (GHz): 0.426, 0.128, 0.116

56
CCOCN(C)[C@H]1CC[C@H]2CC[C@H]3NCN(C)[C@H]3C[C@@]2(C(F)F)N1
C 2.75 -3.02 -5.24
C 1.95 -2.45 -4.10
O 2.72 -1.43 -3.48
C 2.04 -0.80 -2.43
N 0.96 0.04 -2.92
C 1.48 1.28 -3.46
C -0.16 0.21 -2.02
C -1.01 -1.04 -1.92
C -2.12 -0.90 -0.88
C -1.57 -0.45 0.49
C -0.80 -1.62 1.12
C -0.12 -1.38 2.47
C -0.86 -0.42 3.38
N -0.28 -0.43 4.73
C -0.46 0.93 5.18
N -0.17 1.76 4.02
C -0.62 3.13 4.18
C -0.83 1.07 2.91
C -0.07 1.33 1.61
C -0.75 0.85 0.32
C -1.67 1.97 -0.19
F -0.93 3.08 -0.46
F -2.58 2.32 0.76
N 0.30 0.60 -0.68
H 3.70 -3.42 -4.88
H 2.20 -3.82 -5.73
H 2.97 -2.25 -5.97
H 1.72 -3.23 -3.36
H 1.01 -2.03 -4.45
H 1.62 -1.54 -1.73
H 2.80 -0.22 -1.90
H 1.93 1.93 -2.69
H 2.25 1.06 -4.19
H 0.68 1.83 -3.96
H -0.77 1.00 -2.48
H -1.44 -1.24 -2.91
H -0.38 -1.89 -1.68
H -2.62 -1.86 -0.75
H -2.88 -0.21 -1.24
H -2.42 -0.21 1.13
H -0.06 -1.98 0.42
H -1.54 -2.42 1.24
H 0.90 -1.02 2.32
H -0.03 -2.34 2.99
H -1.90 -0.74 3.46
H 0.72 -0.58 4.63
H -1.50 1.06 5.52
H 0.21 1.17 6.01
H -0.40 3.71 3.28
H -0.09 3.59 5.01
H -1.70 3.19 4.36
H -1.87 1.42 2.81
H 0.10 2.41 1.53
H 0.91 0.87 1.67
H -2.23 1.73 -1.09
H 0.88 1.42 -0.75